Distorted molecules, computed positions (Å) and forces (eV/Å, ±0.009). Atoms in the order of the SMILES, hydrogens last

C#C/C=C/[C@H]1C[C@H]1CCO:

Energy above the relaxed shape: 3.26 eV

22
positions, forces
C -0.41 -4.37 0.71 -2.42 -4.01 0.76
C 0.09 -3.29 0.64 1.89 1.61 -0.46
C 0.95 -2.16 0.40 -0.18 -0.46 2.07
C 0.50 -1.12 -0.34 -2.59 -4.94 0.68
C 1.28 -0.09 -0.55 3.47 9.29 -1.82
C 1.18 0.83 -1.81 -4.48 -2.45 1.39
C 0.44 1.48 -0.62 9.94 -1.59 -1.35
C -0.88 1.54 -0.48 -7.62 -2.70 1.47
C -1.39 1.45 0.93 1.73 -1.36 3.52
O -0.77 2.64 1.63 -2.13 -1.28 2.77
H -0.96 -5.37 0.88 1.32 2.41 -0.43
H 1.88 -2.04 1.07 -1.55 -0.37 -1.54
H -0.46 -1.14 -0.84 0.01 -0.42 0.06
H 2.21 0.11 -0.03 -0.24 -0.60 0.18
H 2.01 1.31 -2.20 1.73 0.66 -0.74
H 0.47 0.29 -2.54 1.30 1.36 0.81
H 1.13 2.20 -0.07 -1.33 -0.91 -0.69
H -1.37 2.34 -0.88 -0.77 3.36 -1.14
H -1.52 0.82 -1.07 1.11 -0.33 0.43
H -0.90 0.46 1.52 -1.36 2.31 -1.71
H -2.51 1.38 1.09 1.27 0.45 -0.46
H -1.04 2.60 2.66 0.91 -0.03 -3.79

COC(=O)CC(=O)O/N=C/C(F)F:

Energy above the relaxed shape: 2.98 eV

20
positions, forces
C 1.04 1.08 -2.30 0.00 -0.01 0.00
O 1.06 -0.11 -1.51 0.00 0.00 0.01
C -0.10 -0.78 -1.48 0.03 -0.02 0.02
O -1.09 -0.45 -2.07 -0.02 0.00 0.01
C 0.02 -2.02 -0.63 -0.02 -0.02 -0.02
C 1.05 -1.94 0.47 -0.11 -0.20 -0.39
O 2.00 -2.65 0.58 -0.07 0.15 0.11
O 0.86 -0.99 1.45 -0.31 1.12 1.00
N -0.26 -0.19 1.22 1.55 -10.34 -10.43
C -0.58 0.67 1.88 6.22 6.54 14.13
C -1.53 1.63 2.00 -5.10 2.91 -2.02
F -2.29 1.56 3.12 0.66 -0.35 -0.10
F -1.06 2.90 1.91 0.39 -0.59 0.14
H 2.05 1.48 -2.25 0.00 0.01 -0.01
H 0.77 0.85 -3.33 0.01 0.00 0.00
H 0.32 1.79 -1.90 0.00 0.00 0.00
H -0.97 -2.23 -0.22 0.02 -0.01 -0.01
H 0.32 -2.85 -1.27 0.01 0.00 0.00
H 0.32 0.79 2.96 -2.19 -0.04 -2.33
H -2.15 1.41 1.13 -1.06 0.84 -0.12